Bonds broken and formed (computed, gas phase, 298.15 K, bond dissociation enthalpies in kcal/mol, from a machine-learned potential, ±0.5 kcal/mol)

OB(O)CC(O)(O)S + methane (C) -> methanethiol (CS) + OB(O)CC(O)O: ΔH 4.4 kcal/mol
  broken: S-C in OB(O)CC(O)(O)S 70.0, C-H in methane (C) 104.7
  formed: S-C in methanethiol (CS) 74.4, C-H in OB(O)CC(O)O 95.9

OC(O)(Br)COc1ccccc1 + hydrogen ([H][H]) -> water (O) + OC(Br)COc1ccccc1: ΔH -10.3 kcal/mol
  broken: O-C in OC(O)(Br)COc1ccccc1 101.3, H-H in hydrogen ([H][H]) 104.1
  formed: O-H in water (O) 118.6, C-H in OC(Br)COc1ccccc1 97.1

OC(O)(CC1CC1)C1CC1 + hydrogen chloride (Cl) -> OC(O)(CCl)C1CC1 + cyclopropane (C1CC1): ΔH 9.2 kcal/mol
  broken: C-C in OC(O)(CC1CC1)C1CC1 100.9, Cl-H in hydrogen chloride (Cl) 103.0
  formed: C-Cl in OC(O)(CCl)C1CC1 86.0, C-H in cyclopropane (C1CC1) 108.7

OC(O)(CF)CC1CC1 + methane (C) -> ethylcyclopropane (CCC1CC1) + OC(O)CF: ΔH 9.1 kcal/mol
  broken: C-C in OC(O)(CF)CC1CC1 86.3, C-H in methane (C) 104.7
  formed: C-C in ethylcyclopropane (CCC1CC1) 86.7, C-H in OC(O)CF 95.2